**Starfish cut from silver chloride, Ag14Cl14, calculated**

Root-mean-square spreads of the atoms along three axes (Å): as cut 4.4 × 3.8 × 0.9, relaxed 3.2 × 2.1 × 1.7

Energy released: 16.3 eV, ±2%